## Conformers, calculated (isolated molecules, atoms numbered as in the SMILES, hydrogens last, from a machine-learned potential, ±0.004 eV)

### CC(=O)[C@H]1CC[C@@H](Cl)[C@@H](SCc2n[nH]c(F)n2)C1

conformer	shape	ΔE (eV)
1	C1-C2-C4-C5 -81°; C7-C9-S10-C11 -48°; C9-S10-C11-C12 -66°; S10-C11-C12-N13 -103°; C2 on C4 equatorial; Cl8 on C7 axial; S10 on C9 equatorial	0.000
2	C1-C2-C4-C5 57°; C7-C9-S10-C11 -50°; C9-S10-C11-C12 -62°; S10-C11-C12-N13 96°; C2 on C4 equatorial; Cl8 on C7 axial; S10 on C9 equatorial	0.025
3	C1-C2-C4-C5 -45°; C7-C9-S10-C11 -162°; C9-S10-C11-C12 59°; S10-C11-C12-N13 -102°; C2 on C4 equatorial; Cl8 on C7 axial; S10 on C9 equatorial	0.049
4	C1-C2-C4-C5 -178°; C7-C9-S10-C11 89°; C9-S10-C11-C12 81°; S10-C11-C12-N13 -122°; C2 on C4 equatorial; Cl8 on C7 axial; S10 on C9 equatorial	0.103
5	C1-C2-C4-C5 -41°; C7-C9-S10-C11 -151°; C9-S10-C11-C12 72°; S10-C11-C12-N13 -13°; C2 on C4 equatorial; Cl8 on C7 axial; S10 on C9 equatorial	0.103

### COC(=O)CC(=N)c1ccc(OC)cc1

conformer	shape	ΔE (eV)
1	C1-O2-C3-O4 -2°; O2-C3-C5-C6 -50°; C3-C5-C6-N7 118°; C5-C6-C8-C9 171°; C10-C11-O12-C13 0°	0.000
2	C1-O2-C3-O4 -2°; O2-C3-C5-C6 -61°; C3-C5-C6-N7 108°; C5-C6-C8-C9 -179°; C10-C11-O12-C13 0°	0.001
3	C1-O2-C3-O4 -1°; O2-C3-C5-C6 -49°; C3-C5-C6-N7 129°; C5-C6-C8-C9 -25°; C10-C11-O12-C13 0°	0.002
4	C1-O2-C3-O4 1°; O2-C3-C5-C6 -162°; C3-C5-C6-N7 -4°; C5-C6-C8-C9 0°; C10-C11-O12-C13 -1°; hydrogen bond N7-H···O4 2.01 Å	0.014
5	C1-O2-C3-O4 0°; O2-C3-C5-C6 -180°; C3-C5-C6-N7 0°; C5-C6-C8-C9 0°; C10-C11-O12-C13 180°; hydrogen bond N7-H···O4 2.00 Å	0.017